Vibrations, computed (gas phase, harmonic)

CC(=O)CC(=O)/C=C\C(F)(F)F, C7H7F3O2

Vibrational wavenumbers, cm⁻¹: 18, 53, 63, 70, 119, 129, 154, 218, 264, 324, 375, 422, 447, 479, 515, 540, 573, 597, 676, 731, 759, 796, 851, 855, 895, 985, 993, 1048, 1144, 1162, 1192, 1202, 1242, 1266, 1320, 1344, 1401, 1429, 1454, 1474, 1486, 1701, 1755, 1774, 3045, 3071, 3116, 3126, 3167, 3192, 3213
Zero-point energy: 3.609 eV
Entropy at 298.15 K (vibrations below 60 cm^-1 counted as 60): 464.9 J/(mol K)
Rotational constants (GHz): 1.259, 0.725, 0.574

OCC[C@@H]1C=C[C@H](Br)C=C1, C8H11BrO

Vibrational wavenumbers, cm⁻¹: 45, 60, 133, 151, 200, 245, 270, 292, 331, 428, 466, 513, 550, 578, 680, 758, 779, 825, 883, 909, 930, 968, 989, 999, 1004, 1054, 1076, 1115, 1130, 1167, 1187, 1196, 1221, 1246, 1301, 1367, 1384, 1398, 1415, 1419, 1430, 1444, 1476, 1508, 1675, 1720, 2996, 3026, 3030, 3081, 3090, 3122, 3158, 3169, 3190, 3193, 3816
Zero-point energy: 4.760 eV
Entropy at 298.15 K (vibrations below 60 cm^-1 counted as 60): 422.1 J/(mol K)
Rotational constants (GHz): 1.455, 0.703, 0.593

O=S(=O)(Nc1ccccc1)[C@]12CCCC[C@H]1[C@H]1CCC[C@H]1O2, C17H23NO3S

Vibrational wavenumbers, cm⁻¹: 23, 30, 41, 50, 81, 120, 138, 162, 177, 202, 228, 240, 263, 291, 305, 319, 344, 357, 364, 415, 423, 454, 468, 492, 513, 536, 552, 556, 592, 624, 632, 637, 665, 706, 739, 761, 772, 782, 814, 831, 846, 848, 860, 878, 882, 915, 919, 928, 930, 944, 965, 980, 985, 999, 1004, 1018, 1022, 1047, 1050, 1073, 1090, 1100, 1104, 1112, 1130, 1156, 1164, 1173, 1180, 1194, 1200, 1205, 1208, 1244, 1251, 1259, 1276, 1293, 1294, 1305, 1309, 1320, 1329, 1346, 1348, 1352, 1363, 1367, 1371, 1375, 1382, 1387, 1389, 1400, 1437, 1481, 1488, 1494, 1498, 1510, 1511, 1513, 1520, 1533, 1641, 1650, 3032, 3043, 3043, 3047, 3050, 3051, 3055, 3059, 3084, 3087, 3092, 3101, 3109, 3111, 3115, 3120, 3122, 3174, 3188, 3197, 3210, 3231, 3570
Zero-point energy: 10.473 eV
Entropy at 298.15 K (vibrations below 60 cm^-1 counted as 60): 579.4 J/(mol K)
Rotational constants (GHz): 0.489, 0.197, 0.186

O=S(=O)(Nc1ccccc1)[C@]12CCCC[C@H]1[C@H]1CCC[C@@H]1O2, C17H23NO3S

Vibrational wavenumbers, cm⁻¹: 19, 37, 48, 69, 100, 116, 131, 146, 168, 179, 216, 247, 268, 287, 303, 305, 339, 351, 353, 383, 415, 438, 480, 486, 494, 510, 542, 551, 608, 618, 625, 646, 660, 683, 706, 733, 764, 766, 810, 833, 835, 847, 861, 877, 892, 915, 920, 927, 932, 957, 974, 985, 992, 1003, 1004, 1018, 1023, 1046, 1050, 1084, 1092, 1104, 1106, 1139, 1156, 1164, 1172, 1173, 1181, 1196, 1197, 1201, 1215, 1241, 1254, 1267, 1269, 1284, 1297, 1308, 1312, 1315, 1325, 1332, 1349, 1360, 1370, 1384, 1392, 1395, 1402, 1405, 1416, 1427, 1442, 1481, 1493, 1494, 1499, 1508, 1510, 1512, 1523, 1533, 1642, 1651, 2979, 3024, 3028, 3032, 3057, 3062, 3063, 3063, 3074, 3081, 3085, 3088, 3091, 3106, 3118, 3119, 3131, 3175, 3187, 3197, 3210, 3228, 3568
Zero-point energy: 10.466 eV
Entropy at 298.15 K (vibrations below 60 cm^-1 counted as 60): 582.2 J/(mol K)
Rotational constants (GHz): 0.494, 0.189, 0.177